Calculated enthalpies of isomers (isolated molecules, 298.15 K)

C6H12O3Si (±0.009 eV):

| isomer | relative enthalpy (eV) |
| --- | --- |
| CC(=O)O[C@H](C[SiH3])[C@@H]1CO1 | 0.000 |
| CC(=O)O[C@H](C[SiH3])[C@H]1CO1 | 0.010 |

C18H20N2O3S (±0.04 eV):

| isomer | relative enthalpy (eV) |
| --- | --- |
| Cc1ccc(C(=O)c2cccc(S(N)(=O)=O)c2)c2c1C[C@H](CN)C2 | 0.000 |
| CS[C@]1(C(=O)[C@@H]2CC[C@@H](C(=O)O)CC2)Cc2nc3cc[nH]c3cc21 | 0.212 |
| COc1c(C(C)=O)cc(SCCN)cc1C(=O)Nc1ccccc1 | 0.363 |

C4H8BF3O4 (±0.01 eV):

| isomer | relative enthalpy (eV) |
| --- | --- |
| OB(O)[C@H](O)[C@H](O)CC(F)(F)F | 0.000 |
| OB(O)[C@H](O)[C@@H](O)CC(F)(F)F | 0.155 |

C4H7FO (±0.007 eV):

| isomer | relative enthalpy (eV) |
| --- | --- |
| CO/C=C/CF | 0.000 |
| CO/C=C\CF | 0.100 |